**Bond dissociation enthalpies (computed, gas phase, 298.15 K, some bonds left out, ±0.4 kcal/mol)**

NC(=O)C=CP

| bond | radicals formed | bond dissociation enthalpy (kcal/mol) |
| --- | --- | --- |
| C-N | amino radical ([NH2]) + O=[C]C=CP | 98.8 |
| C-C | N[C]=O + [CH]=CP | 98.3 |
| C-P | [CH]=CC(N)=O + [PH2] | 82.5 |
| N-H | [NH]C(=O)C=CP + hydrogen atom ([H]) | 111.6 |
| C-H | NC(=O)[C]=CP + hydrogen atom ([H]) | 108.3 |
| C-H | NC(=O)C=[C]P + hydrogen atom ([H]) | 104.5 |
| P-H | NC(=O)C=C[PH] + hydrogen atom ([H]) | 76.5 |

O=C(O)CC=CP

| bond | radicals formed | bond dissociation enthalpy (kcal/mol) |
| --- | --- | --- |
| C-O | O=[C]CC=CP + hydroxyl radical ([OH]) | 109.2 |
| C-C | O=[C]O + [CH2]C=CP | 76.7 |
| C-C | [CH2]C(=O)O + [CH]=CP | 95.4 |
| C-P | [CH]=CCC(=O)O + [PH2] | 82.3 |
| O-H | [O]C(=O)CC=CP + hydrogen atom ([H]) | 110.0 |
| C-H | O=C(O)[CH]C=CP + hydrogen atom ([H]) | 80.8 |
| C-H | O=C(O)C[C]=CP + hydrogen atom ([H]) | 108.2 |
| C-H | O=C(O)CC=[C]P + hydrogen atom ([H]) | 103.3 |
| P-H | O=C(O)CC=C[PH] + hydrogen atom ([H]) | 76.5 |

O=CC=CP

| bond | radicals formed | bond dissociation enthalpy (kcal/mol) |
| --- | --- | --- |
| C-C | formyl radical ([CH]=O) + [CH]=CP | 95.5 |
| C-P | [CH]=CC=O + [PH2] | 82.8 |
| C-H | O=[C]C=CP + hydrogen atom ([H]) | 90.5 |
| C-H | O=C[C]=CP + hydrogen atom ([H]) | 108.1 |
| C-H | O=CC=[C]P + hydrogen atom ([H]) | 103.8 |
| P-H | O=CC=C[PH] + hydrogen atom ([H]) | 76.1 |

O=[N+]([O-])C=CP

| bond | radicals formed | bond dissociation enthalpy (kcal/mol) |
| --- | --- | --- |
| C-P | [CH]=C[N+](=O)[O-] + [PH2] | 85.1 |
| C-H | O=[N+]([O-])[C]=CP + hydrogen atom ([H]) | 115.1 |
| C-H | O=[N+]([O-])C=[C]P + hydrogen atom ([H]) | 105.8 |
| P-H | O=[N+]([O-])C=C[PH] + hydrogen atom ([H]) | 77.2 |
| C-N | O=[N+][O-] + [CH]=CP | 70.2 |

OB(O)C=CP

| bond | radicals formed | bond dissociation enthalpy (kcal/mol) |
| --- | --- | --- |
| C-B | O[B]O + [CH]=CP | 114.4 |
| C-P | [CH]=CB(O)O + [PH2] | 79.5 |
| O-H | [O]B(O)C=CP + hydrogen atom ([H]) | 116.3 |
| C-H | OB(O)[C]=CP + hydrogen atom ([H]) | 102.4 |
| C-H | OB(O)C=[C]P + hydrogen atom ([H]) | 101.1 |
| P-H | OB(O)C=C[PH] + hydrogen atom ([H]) | 76.2 |

OC=CP

| bond | radicals formed | bond dissociation enthalpy (kcal/mol) |
| --- | --- | --- |
| C-O | hydroxyl radical ([OH]) + [CH]=CP | 110.7 |
| C-P | [CH]=CO + [PH2] | 86.0 |
| O-H | [O]C=CP + hydrogen atom ([H]) | 82.7 |
| C-H | O[C]=CP + hydrogen atom ([H]) | 110.2 |
| C-H | OC=[C]P + hydrogen atom ([H]) | 106.6 |
| P-H | OC=C[PH] + hydrogen atom ([H]) | 75.5 |